Isomers, calculated (isolated molecules, 298.15 K)

**C12H13N (±0.6 kcal/mol)**

isomer: enthalpy above the lowest of these (kcal/mol)
N#C[C@@H](c1ccccc1)C1CCC1: 8.6
CCC/C=C/c1cccc(C#N)c1: 0.0
C#Cc1cccc(/C=C/CCN)c1: 37.6
C=CC[C@@H](CC#N)c1ccccc1: 4.2
C#CCc1cccc(/C=C/CN)c1: 41.0
CCc1cccc(/C=C/CC#N)c1: 0.2
C=C(C)[C@@H](CC#N)c1ccccc1: 1.7
N#CC[C@@H](c1ccccc1)C1CC1: 10.5

**C12H11N9S (±0.3 kcal/mol)**

CSc1cnc2cc(NN)cc(/N=N/c3cncnn3)c2n1: 0.0
CSc1cnc2cc(NN)cc(/N=N\c3cncnn3)c2n1: 8.3

**C7H9FS (±0.19 kcal/mol)**

FC[C@H]1C=C[C@H](S)C=C1: 0.0
FC[C@H]1C=C[C@@H](S)C=C1: 0.1

**C16H17NO (±0.3 kcal/mol)**

Cc1ccc(CO/C=C\c2ccc(N)cc2)cc1: 0.0
Cc1ccc(CO/C=C/c2ccc(N)cc2)cc1: 0.4